Computed positions (Å), displacements from the relaxed shape (Å), forces (eV/Å, ±0.009) and work on the way back, half of force times distance (eV), a distorted molecule. Atoms in the order of the SMILES, hydrogens last

O=C=C(CF)OC(F)(F)F:

atom,x (Å),y (Å),z (Å),dx (Å),dy (Å),dz (Å),Fx (eV/Å),Fy (eV/Å),Fz (eV/Å),work (eV)
O1,0.871,-0.711,2.418,-0.053,0.001,-0.234,0.896,0.149,1.468,0.195
C2,0.403,-0.322,1.448,0.011,0.206,-0.196,-0.127,-1.095,1.069,0.218
C3,-0.257,-0.224,0.304,-0.031,0.048,-0.193,-1.684,5.045,10.123,0.830
C4,-1.405,0.570,0.503,0.111,0.124,0.057,-4.102,0.716,-5.247,0.333
F5,-2.530,-0.337,0.410,0.052,0.097,0.095,-0.057,0.278,0.426,-0.032
O6,0.357,-0.712,-0.604,0.068,0.152,0.058,5.712,-6.685,-12.248,0.669
C7,1.352,-0.124,-1.401,0.116,0.003,-0.108,-2.196,2.396,1.611,0.211
F8,1.650,-0.718,-2.589,0.078,0.048,-0.198,-0.148,0.753,3.789,0.363
F9,0.675,1.090,-1.769,-0.120,0.002,-0.152,3.048,-1.531,0.629,0.232
F10,2.463,0.012,-0.407,0.141,-0.026,0.133,-2.486,0.161,-4.093,0.450
H11,-1.608,1.207,-0.425,-0.067,0.093,-0.013,0.413,-0.397,1.190,0.040
H12,-1.615,1.186,1.334,0.048,0.169,-0.028,0.732,0.211,1.284,-0.017

Sum of the work: 3.491 eV. Energy above the relaxed shape: 3.510 eV